Geometry and vibrations (computed, isolated molecules, Å, at the energy minimum):

**CN[C@]12CC[C@](OC)([N+](=O)[O-])[C@@H]1C[C@@H](/C=N/c1ccccn1)CS2, C16H22N4O3S**

Vibrational wavenumbers, cm⁻¹: 10, 18, 24, 36, 66, 76, 84, 91, 120, 136, 143, 168, 182, 199, 224, 251, 252, 271, 294, 310, 316, 339, 343, 366, 385, 413, 419, 434, 436, 461, 493, 499, 553, 558, 592, 624, 636, 658, 684, 713, 717, 733, 754, 772, 805, 826, 846, 860, 869, 899, 905, 920, 951, 970, 982, 983, 994, 1002, 1011, 1013, 1061, 1064, 1064, 1084, 1106, 1115, 1117, 1125, 1142, 1159, 1165, 1177, 1179, 1183, 1195, 1208, 1243, 1246, 1256, 1265, 1273, 1279, 1290, 1314, 1318, 1325, 1334, 1345, 1354, 1367, 1385, 1403, 1415, 1451, 1457, 1470, 1478, 1489, 1493, 1495, 1499, 1506, 1510, 1514, 1517, 1541, 1608, 1614, 1638, 1691, 2985, 3043, 3046, 3058, 3061, 3068, 3071, 3083, 3084, 3096, 3099, 3118, 3121, 3127, 3128, 3150, 3162, 3172, 3192, 3212, 3220, 3524
Zero-point energy: 237.4 kcal/mol
Entropy at 298.15 K (vibrations below 60 cm^-1 counted as 60): 657.4 J/(mol K)
Rotational constants (GHz): 0.361, 0.131, 0.113

46
CN[C@]12CC[C@](OC)([N+](=O)[O-])[C@@H]1C[C@@H](/C=N/c1ccccn1)CS2
C 0.5649 2.5736 3.6786
N 0.7824 1.4662 2.7617
C -0.2595 1.2509 1.7739
C -1.6686 1.0726 2.3505
C -1.5933 -0.3323 2.9674
C -0.7421 -1.1445 1.9727
O -1.4296 -2.0160 1.1572
C -2.2129 -3.0196 1.7926
N 0.3747 -1.9452 2.7041
O 0.9106 -1.4168 3.6715
O 0.6947 -3.0193 2.2390
C -0.0713 -0.0941 1.0586
C 1.3317 -0.3356 0.5339
C 1.7050 0.7155 -0.5326
C 0.9609 0.4755 -1.8097
N 1.5830 0.0691 -2.8461
C 0.8249 -0.1192 -4.0268
C 1.3544 -0.9837 -4.9854
C 0.6429 -1.1937 -6.1548
C -0.5613 -0.5225 -6.3347
C -0.9940 0.3307 -5.3281
N -0.3245 0.5361 -4.1921
C 1.5082 2.1572 -0.0427
S -0.1741 2.5585 0.5099
H -0.2841 2.4374 4.3583
H 1.4606 2.7096 4.2808
H 0.3987 3.4834 3.1037
H 0.9649 0.6117 3.2732
H -2.3994 1.0993 1.5410
H -1.9391 1.8342 3.0779
H -1.0972 -0.2943 3.9340
H -2.5723 -0.7822 3.1056
H -2.5650 -3.6633 0.9939
H -1.6180 -3.6098 2.4883
H -3.0705 -2.5884 2.3078
H -0.7599 -0.0734 0.2129
H 2.0561 -0.2803 1.3480
H 1.4011 -1.3308 0.0913
H 2.7642 0.5920 -0.7649
H -0.1135 0.6663 -1.8362
H 2.3013 -1.4640 -4.7910
H 1.0229 -1.8606 -6.9157
H -1.1474 -0.6457 -7.2331
H -1.9192 0.8821 -5.4369
H 1.7274 2.8592 -0.8468
H 2.1815 2.3545 0.7895

**CN(C)CN/C(=C/[C@]12CCN[C@H]1[C@H](C#N)CCO2)c1nnns1, C14H21N7OS**

Vibrational wavenumbers, cm⁻¹: 28, 33, 37, 43, 54, 72, 77, 91, 100, 131, 144, 168, 187, 196, 201, 244, 248, 266, 272, 313, 336, 355, 368, 374, 386, 425, 436, 449, 495, 517, 533, 562, 581, 591, 646, 658, 690, 700, 718, 736, 745, 784, 790, 812, 847, 857, 878, 887, 897, 925, 958, 962, 983, 995, 1025, 1048, 1057, 1062, 1068, 1072, 1090, 1106, 1115, 1125, 1131, 1138, 1145, 1164, 1189, 1197, 1227, 1233, 1248, 1257, 1265, 1274, 1297, 1310, 1312, 1323, 1328, 1334, 1342, 1364, 1366, 1377, 1388, 1418, 1420, 1440, 1464, 1479, 1482, 1485, 1494, 1499, 1503, 1507, 1509, 1511, 1518, 1520, 1524, 1692, 2286, 2942, 2945, 2952, 3009, 3018, 3029, 3058, 3059, 3075, 3081, 3082, 3092, 3108, 3114, 3121, 3130, 3144, 3145, 3150, 3511, 3546
Zero-point energy: 227.0 kcal/mol
Entropy at 298.15 K (vibrations below 60 cm^-1 counted as 60): 650.7 J/(mol K)
Rotational constants (GHz): 0.364, 0.173, 0.148

44
CN(C)CN/C(=C/[C@]12CCN[C@H]1[C@H](C#N)CCO2)c1nnns1
C -0.8532 -4.8617 2.4121
N 0.0634 -3.8196 1.9849
C 0.9429 -3.4381 3.0782
C -0.6682 -2.6846 1.4765
N 0.2452 -1.7932 0.7761
C -0.2360 -0.5209 0.4336
C -0.2451 -0.0555 -0.8259
C -0.4478 1.3705 -1.2612
C -1.9151 1.7730 -1.4629
C -1.9058 2.7139 -2.6906
N -0.5012 2.8866 -3.1028
C 0.1480 1.6611 -2.6594
C 1.6738 1.7969 -2.6780
C 2.3006 0.4752 -2.5573
N 2.7852 -0.5685 -2.4390
C 2.1531 2.7092 -1.5403
C 1.5096 2.2831 -0.2349
O 0.0926 2.3146 -0.3293
C -0.5832 0.3118 1.5956
N -1.6985 0.9860 1.7349
N -1.7231 1.6593 2.9108
N -0.6963 1.5162 3.6606
S 0.4281 0.4943 2.9503
H -1.4811 -5.1684 1.5775
H -1.5032 -4.5368 3.2384
H -0.2827 -5.7246 2.7493
H 1.5322 -4.3005 3.3830
H 0.3778 -3.0754 3.9506
H 1.6175 -2.6530 2.7477
H -1.4540 -3.0584 0.8122
H -1.1590 -2.1066 2.2758
H 0.6686 -2.2620 -0.0138
H -0.0123 -0.7697 -1.6086
H -2.2732 2.2411 -0.5498
H -2.5231 0.8883 -1.6436
H -2.4548 2.2648 -3.5178
H -2.3496 3.6843 -2.4849
H -0.1208 3.6500 -2.5552
H -0.1526 0.8544 -3.3352
H 1.9658 2.2074 -3.6455
H 1.8778 3.7395 -1.7666
H 3.2392 2.6687 -1.4593
H 1.8513 1.2796 0.0433
H 1.7671 2.9675 0.5705